Calculated vibrations (isolated molecules, harmonic)

C[C@H]([C@H]1C[C@H]2NCC[C@@H]2N1)[C@]12CCCC[C@@H]1CCO2, C16H28N2O:

Vibrational wavenumbers, cm⁻¹: 33, 66, 88, 110, 131, 149, 165, 186, 210, 234, 253, 276, 296, 330, 334, 359, 363, 401, 408, 438, 450, 490, 525, 548, 562, 598, 617, 633, 680, 694, 720, 801, 816, 823, 840, 842, 856, 884, 902, 911, 923, 932, 938, 957, 959, 968, 983, 997, 1004, 1023, 1024, 1046, 1061, 1083, 1084, 1102, 1114, 1133, 1137, 1143, 1154, 1169, 1174, 1180, 1188, 1195, 1197, 1226, 1230, 1240, 1249, 1269, 1276, 1284, 1287, 1297, 1304, 1308, 1322, 1341, 1348, 1355, 1362, 1365, 1372, 1376, 1380, 1385, 1390, 1394, 1404, 1412, 1417, 1429, 1465, 1490, 1492, 1494, 1500, 1501, 1502, 1509, 1516, 1519, 1521, 1529, 1534, 2900, 2985, 2996, 3007, 3016, 3020, 3023, 3036, 3040, 3044, 3048, 3056, 3059, 3062, 3068, 3075, 3087, 3093, 3102, 3109, 3114, 3117, 3121, 3123, 3132, 3143, 3490, 3531
Zero-point energy: 11.784 eV
Entropy at 298.15 K (vibrations below 60 cm^-1 counted as 60): 535.2 J/(mol K)
Rotational constants (GHz): 0.811, 0.219, 0.208

C[C@H]([C@H]1C[C@H]2OCC[C@@H]2O1)[C@@]12CCSC[C@H]1[C@@H]1CCC[C@H]1O2, C18H28O3S:

Vibrational wavenumbers, cm⁻¹: 35, 43, 67, 80, 97, 117, 134, 144, 148, 196, 203, 219, 258, 264, 293, 308, 322, 334, 347, 378, 385, 417, 425, 448, 497, 535, 548, 574, 597, 614, 636, 646, 649, 660, 673, 683, 740, 746, 765, 812, 837, 843, 868, 878, 894, 903, 929, 942, 951, 965, 966, 971, 979, 986, 994, 999, 1005, 1040, 1044, 1060, 1098, 1110, 1115, 1124, 1130, 1138, 1154, 1162, 1169, 1179, 1181, 1186, 1190, 1191, 1200, 1206, 1225, 1236, 1239, 1255, 1264, 1268, 1272, 1275, 1285, 1290, 1294, 1311, 1318, 1328, 1336, 1338, 1349, 1366, 1367, 1377, 1383, 1388, 1394, 1400, 1410, 1423, 1427, 1440, 1443, 1488, 1493, 1493, 1498, 1506, 1507, 1511, 1518, 1522, 1524, 1530, 2945, 2954, 2976, 3001, 3047, 3048, 3050, 3052, 3054, 3058, 3062, 3064, 3069, 3072, 3075, 3091, 3093, 3097, 3104, 3106, 3111, 3115, 3116, 3126, 3129, 3133, 3136, 3150
Zero-point energy: 12.085 eV
Entropy at 298.15 K (vibrations below 60 cm^-1 counted as 60): 590.2 J/(mol K)
Rotational constants (GHz): 0.408, 0.173, 0.137

C[C@H]([C@H]1C[C@@H]2OCC[C@H]2O1)[C@]12CCSC[C@@H]1[C@H]1CCC[C@H]1O2, C18H28O3S:

Vibrational wavenumbers, cm⁻¹: 32, 42, 53, 73, 90, 110, 122, 143, 185, 216, 228, 245, 256, 274, 284, 308, 334, 340, 350, 366, 376, 412, 440, 458, 498, 517, 550, 575, 582, 620, 645, 656, 666, 680, 689, 735, 744, 790, 812, 826, 830, 835, 870, 882, 883, 911, 918, 930, 946, 957, 960, 965, 974, 977, 989, 1016, 1029, 1038, 1050, 1052, 1062, 1074, 1092, 1111, 1123, 1135, 1144, 1147, 1158, 1166, 1181, 1186, 1187, 1190, 1204, 1205, 1228, 1239, 1240, 1243, 1264, 1267, 1270, 1290, 1292, 1296, 1306, 1318, 1321, 1335, 1340, 1349, 1353, 1360, 1363, 1372, 1376, 1386, 1396, 1399, 1403, 1410, 1415, 1426, 1443, 1479, 1480, 1490, 1496, 1497, 1504, 1506, 1510, 1520, 1529, 1533, 2961, 2978, 3021, 3024, 3028, 3040, 3048, 3050, 3051, 3054, 3055, 3058, 3074, 3075, 3076, 3079, 3089, 3096, 3105, 3107, 3109, 3109, 3117, 3121, 3138, 3143, 3145, 3151
Zero-point energy: 12.092 eV
Entropy at 298.15 K (vibrations below 60 cm^-1 counted as 60): 588.3 J/(mol K)
Rotational constants (GHz): 0.449, 0.165, 0.137

C[C@H]([C@H]1CO[C@@H]2CCSC[C@@H]12)[C@@H]1C[C@H]2SCCC[C@H]2S1, C16H26OS3:

Vibrational wavenumbers, cm⁻¹: 23, 30, 49, 84, 95, 106, 130, 155, 170, 188, 210, 229, 247, 275, 284, 301, 309, 333, 341, 361, 367, 401, 411, 448, 453, 487, 543, 561, 610, 624, 648, 660, 686, 708, 713, 755, 757, 767, 778, 808, 832, 857, 869, 908, 917, 928, 949, 958, 967, 987, 1001, 1010, 1030, 1033, 1043, 1053, 1071, 1079, 1096, 1108, 1115, 1134, 1141, 1148, 1161, 1178, 1179, 1193, 1195, 1225, 1227, 1235, 1240, 1262, 1265, 1267, 1282, 1283, 1294, 1307, 1314, 1320, 1324, 1330, 1340, 1341, 1356, 1370, 1380, 1381, 1391, 1394, 1404, 1409, 1416, 1430, 1471, 1473, 1479, 1480, 1485, 1492, 1498, 1508, 1512, 1540, 2950, 3021, 3023, 3026, 3032, 3033, 3037, 3038, 3042, 3043, 3049, 3051, 3052, 3067, 3070, 3082, 3087, 3096, 3096, 3097, 3101, 3110, 3111, 3119, 3123, 3127
Zero-point energy: 10.951 eV
Entropy at 298.15 K (vibrations below 60 cm^-1 counted as 60): 588.8 J/(mol K)
Rotational constants (GHz): 0.443, 0.167, 0.141